Bond dissociation enthalpies, computed (gas phase, 298.15 K, machine-learned potential, ±0.03 eV)

O=C(c1cccc(OC(F)(F)F)n1)C1CCCO1:

bond,radicals formed,bond dissociation enthalpy (eV)
C-H,O=C([C]1CCCO1)c1cccc(OC(F)(F)F)n1 + [H],3.498
C-C,O=[C]c1cccc(OC(F)(F)F)n1 + [CH]1CCCO1,3.564
C-O,[O]c1cccc(C(=O)C2CCCO2)n1 + F[C](F)F,3.786
C-H,O=C(c1cccc(OC(F)(F)F)n1)C1CC[CH]O1 + [H],4.093
C-C,O=[C]C1CCCO1 + FC(F)(F)Oc1ccc[c]n1,4.121
C-H,O=C(c1cccc(OC(F)(F)F)n1)C1[CH]CCO1 + [H],4.237
C-H,O=C(c1cccc(OC(F)(F)F)n1)C1C[CH]CO1 + [H],4.261
C-O,O=C(c1ccc[c]n1)C1CCCO1 + [O]C(F)(F)F,4.781
C-H,O=C(c1c[c]cc(OC(F)(F)F)n1)C1CCCO1 + [H],4.898
C-H,O=C(c1cc[c]c(OC(F)(F)F)n1)C1CCCO1 + [H],5.015
C-H,O=C(c1[c]ccc(OC(F)(F)F)n1)C1CCCO1 + [H],5.061
C-F,O=C(c1cccc(O[C](F)F)n1)C1CCCO1 + [F],5.496

O=C(c1cccc2ccccc12)N(c1cc[nH]c1)C(F)F:

bond,radicals formed,bond dissociation enthalpy (eV)
C-N,O=[C]c1cccc2ccccc12 + FC(F)[N]c1cc[nH]c1,3.275
C-N,O=C([N]c1cc[nH]c1)c1cccc2ccccc12 + F[CH]F,3.536
N-H,O=C(c1cccc2ccccc12)N(C1=C[N]C=C1)C(F)F + [H],4.112
C-C,O=[C]N(c1cc[nH]c1)C(F)F + [c]1cccc2ccccc12,4.317
C-H,O=C(c1cccc2ccccc12)N([C](F)F)c1cc[nH]c1 + [H],4.554
C-H,O=C(c1[c]ccc2ccccc12)N(c1cc[nH]c1)C(F)F + [H],4.867
C-H,O=C(c1cccc2cc[c]cc12)N(c1cc[nH]c1)C(F)F + [H],4.891
C-H,O=C(c1cccc2c[c]ccc12)N(c1cc[nH]c1)C(F)F + [H],4.893
C-H,O=C(c1cccc2ccc[c]c12)N(c1cc[nH]c1)C(F)F + [H],4.895
C-H,O=C(c1c[c]cc2ccccc12)N(c1cc[nH]c1)C(F)F + [H],4.903
C-H,O=C(c1cccc2[c]cccc12)N(c1cc[nH]c1)C(F)F + [H],4.905
C-H,O=C(c1cc[c]c2ccccc12)N(c1cc[nH]c1)C(F)F + [H],4.906
C-N,O=C([N]C(F)F)c1cccc2ccccc12 + [c]1cc[nH]c1,4.912
C-H,O=C(c1cccc2ccccc12)N(c1c[c][nH]c1)C(F)F + [H],5.203
C-F,O=C(c1cccc2ccccc12)N([CH]F)c1cc[nH]c1 + [F],5.215
C-H,O=C(c1cccc2ccccc12)N(c1[c]c[nH]c1)C(F)F + [H],5.239
C-H,O=C(c1cccc2ccccc12)N(c1[c][nH]cc1)C(F)F + [H],5.258

O=C(c1cccc2ccccc12)n1cncn1:

bond,radicals formed,bond dissociation enthalpy (eV)
C-N,O=[C]c1cccc2ccccc12 + C1=NC=N[N]1,4.023
C-C,O=[C]n1cncn1 + [c]1cccc2ccccc12,4.477
C-H,O=C(c1[c]ccc2ccccc12)n1cncn1 + [H],4.872
C-H,O=C(c1cccc2ccc[c]c12)n1cncn1 + [H],4.887
C-H,O=C(c1cccc2cc[c]cc12)n1cncn1 + [H],4.891
C-H,O=C(c1cccc2c[c]ccc12)n1cncn1 + [H],4.900
C-H,O=C(c1cc[c]c2ccccc12)n1cncn1 + [H],4.906
C-H,O=C(c1cccc2[c]cccc12)n1cncn1 + [H],4.912
C-H,O=C(c1c[c]cc2ccccc12)n1cncn1 + [H],4.920
C-H,O=C(c1cccc2ccccc12)n1cn[c]n1 + [H],5.146
C-H,O=C(c1cccc2ccccc12)n1[c]ncn1 + [H],5.177

O=C(c1ccccc1)C(CCO)c1noc(Br)n1:

bond,radicals formed,bond dissociation enthalpy (eV)
C-C,O=[C]c1ccccc1 + OCC[CH]c1noc(Br)n1,3.213
C-C,O=C([CH]c1noc(Br)n1)c1ccccc1 + [CH2]CO,3.552
C-Br,O=C(c1ccccc1)C(CCO)c1n[c]on1 + [Br],3.637
C-H,O=C([C](CCO)c1noc(Br)n1)c1ccccc1 + [H],3.783
C-C,[CH2]C(C(=O)c1ccccc1)c1noc(Br)n1 + [CH2]O,3.849
C-H,O=C(c1ccccc1)C(C[CH]O)c1noc(Br)n1 + [H],4.026
C-O,[CH2]CC(C(=O)c1ccccc1)c1noc(Br)n1 + [OH],4.106
C-C,O=[C]C(CCO)c1noc(Br)n1 + [c]1ccccc1,4.306
C-H,O=C(c1ccccc1)C([CH]CO)c1noc(Br)n1 + [H],4.324
C-C,O=C([CH]CCO)c1ccccc1 + Brc1n[c]no1,4.425
O-H,[O]CCC(C(=O)c1ccccc1)c1noc(Br)n1 + [H],4.574
C-H,O=C(c1[c]cccc1)C(CCO)c1noc(Br)n1 + [H],4.854
C-H,O=C(c1cc[c]cc1)C(CCO)c1noc(Br)n1 + [H],4.897
C-H,O=C(c1c[c]ccc1)C(CCO)c1noc(Br)n1 + [H],4.905

O=C(c1ccccc1)C(F)c1cn[nH]n1:

bond,radicals formed,bond dissociation enthalpy (eV)
C-C,O=[C]c1ccccc1 + F[CH]c1cn[nH]n1,3.139
C-H,O=C([C](F)c1cn[nH]n1)c1ccccc1 + [H],3.593
C-F,O=C([CH]c1cn[nH]n1)c1ccccc1 + [F],3.999
C-C,O=[C]C(F)c1cn[nH]n1 + [c]1ccccc1,4.310
C-C,O=C([CH]F)c1ccccc1 + [c]1cn[nH]n1,4.391
N-H,O=C(c1ccccc1)C(F)C1=N[N]N=C1 + [H],4.791
C-H,O=C(c1[c]cccc1)C(F)c1cn[nH]n1 + [H],4.851
C-H,O=C(c1c[c]ccc1)C(F)c1cn[nH]n1 + [H],4.896
C-H,O=C(c1cc[c]cc1)C(F)c1cn[nH]n1 + [H],4.896
C-H,O=C(c1ccccc1)C(F)c1[c]n[nH]n1 + [H],5.247

O=C(c1ccccc1)c1ccc(C(=O)O)c(Cl)c1:

bond,radicals formed,bond dissociation enthalpy (eV)
C-Cl,O=C(O)c1[c]cc(C(=O)c2ccccc2)cc1 + [Cl],4.004
C-C,O=[C]c1ccccc1 + O=C(O)c1cc[c]cc1Cl,4.191
C-C,O=[C]c1ccc(C(=O)O)c(Cl)c1 + [c]1ccccc1,4.264
C-C,O=C(c1ccccc1)c1cc[c]c(Cl)c1 + O=[C]O,4.455
C-O,O=[C]c1ccc(C(=O)c2ccccc2)cc1Cl + [OH],4.626
O-H,[O]C(=O)c1ccc(C(=O)c2ccccc2)cc1Cl + [H],4.677
C-H,O=C(c1[c]cccc1)c1ccc(C(=O)O)c(Cl)c1 + [H],4.859
C-H,O=C(c1c[c]ccc1)c1ccc(C(=O)O)c(Cl)c1 + [H],4.897
C-H,O=C(c1cc[c]cc1)c1ccc(C(=O)O)c(Cl)c1 + [H],4.897
C-H,O=C(c1[c]cc(C(=O)O)c(Cl)c1)c1ccccc1 + [H],4.914
C-H,O=C(c1ccccc1)c1c[c]c(C(=O)O)c(Cl)c1 + [H],4.923
C-H,O=C(c1[c]c(Cl)c(C(=O)O)cc1)c1ccccc1 + [H],4.935

O=C(c1ccccc1)c1nccc2nncnc12:

bond,radicals formed,bond dissociation enthalpy (eV)
C-C,O=[C]c1ccccc1 + [c]1nccc2nncnc12,3.836
C-C,O=[C]c1nccc2nncnc12 + [c]1ccccc1,3.965
C-H,O=C(c1ccccc1)c1n[c]cc2nncnc12 + [H],4.766
C-H,O=C(c1ccccc1)c1nccc2nn[c]nc12 + [H],4.810
C-H,O=C(c1[c]cccc1)c1nccc2nncnc12 + [H],4.883
C-H,O=C(c1cc[c]cc1)c1nccc2nncnc12 + [H],4.895
C-H,O=C(c1c[c]ccc1)c1nccc2nncnc12 + [H],4.896
C-H,O=C(c1ccccc1)c1nc[c]c2nncnc12 + [H],5.002

O=C(c1ccccc1)n1ccnc1:

bond,radicals formed,bond dissociation enthalpy (eV)
C-N,O=[C]c1ccccc1 + C1=CN=C[N]1,3.542
C-C,O=[C]n1ccnc1 + [c]1ccccc1,4.427
C-H,O=C(c1[c]cccc1)n1ccnc1 + [H],4.870
C-H,O=C(c1cc[c]cc1)n1ccnc1 + [H],4.902
C-H,O=C(c1c[c]ccc1)n1ccnc1 + [H],4.909
C-H,O=C(c1ccccc1)n1[c]ncc1 + [H],5.019
C-H,O=C(c1ccccc1)n1c[c]nc1 + [H],5.118
C-H,O=C(c1ccccc1)n1[c]cnc1 + [H],5.204